## Electron affinities of radicals (calculated, gas phase, 298.15 K, machine-learned potential, ±2 kJ/mol)

{"radical": "CC(C)[C]1CCCC1=O", "anion": "CC(C)[C-]1CCCC1=O", "electron_affinity_kj_per_mol": 153}
{"radical": "CC(C)C1CC[CH]C1=O", "anion": "CC(C)C1CC[CH-]C1=O", "electron_affinity_kj_per_mol": 168}
{"radical": "CC(=O)O[C]1CCCC1=O", "anion": "CC(=O)O[C-]1CCCC1=O", "electron_affinity_kj_per_mol": 176}
{"radical": "CC(C)(C)[C]1CCC(C=O)C1=O", "anion": "CC(C)(C)[C-]1CCC(C=O)C1=O", "electron_affinity_kj_per_mol": 197}
{"radical": "CC(=O)O[C]1CCC(P(C)C)C1=O", "anion": "CC(=O)O[C-]1CCC(P(C)C)C1=O", "electron_affinity_kj_per_mol": 198}
{"radical": "[CH2]C(=O)OC1CCCC1=O", "anion": "[CH2-]C(=O)OC1CCCC1=O", "electron_affinity_kj_per_mol": 200}
{"radical": "CC(=O)OC1CC[CH]C1=O", "anion": "CC(=O)OC1CC[CH-]C1=O", "electron_affinity_kj_per_mol": 200}
{"radical": "CC(C)(C)[C]1CCC(B(O)O)C1=O", "anion": "CC(C)(C)[C-]1CCC(B(O)O)C1=O", "electron_affinity_kj_per_mol": 208}
{"radical": "[CH2]C(=O)OC1CCC(P(C)C)C1=O", "anion": "[CH2-]C(=O)OC1CCC(P(C)C)C1=O", "electron_affinity_kj_per_mol": 210}
{"radical": "CC(C)(C)C1CC[C](CCO)C1=O", "anion": "CC(C)(C)C1CC[C-](CCO)C1=O", "electron_affinity_kj_per_mol": 212}
{"radical": "CC(C)[C]1CCC(C#N)C1=O", "anion": "CC(C)[C-]1CCC(C#N)C1=O", "electron_affinity_kj_per_mol": 213}
{"radical": "CC(C)(C)[C]1CCC(CCO)C1=O", "anion": "CC(C)(C)[C-]1CCC(CCO)C1=O", "electron_affinity_kj_per_mol": 215}
{"radical": "CC(=O)O[C]1CCC(c2ccncc2)C1=O", "anion": "CC(=O)O[C-]1CCC(c2ccncc2)C1=O", "electron_affinity_kj_per_mol": 216}
{"radical": "CC(=O)OC1CC[C](P(C)C)C1=O", "anion": "CC(=O)OC1CC[C-](P(C)C)C1=O", "electron_affinity_kj_per_mol": 218}
{"radical": "[CH2]C(=O)OC1CCC(c2ccncc2)C1=O", "anion": "[CH2-]C(=O)OC1CCC(c2ccncc2)C1=O", "electron_affinity_kj_per_mol": 233}
{"radical": "CC(C)(C)C1CC[C](B(O)O)C1=O", "anion": "CC(C)(C)C1CC[C-](B(O)O)C1=O", "electron_affinity_kj_per_mol": 241}
{"radical": "CC(=O)OC1CC[C](c2ccncc2)C1=O", "anion": "CC(=O)OC1CC[C-](c2ccncc2)C1=O", "electron_affinity_kj_per_mol": 258}
{"radical": "CC(C)C1CC[C](C#N)C1=O", "anion": "CC(C)C1CC[C-](C#N)C1=O", "electron_affinity_kj_per_mol": 263}
{"radical": "CC(C)(C)C1CC[C](C=O)C1=O", "anion": "CC(C)(C)C1CC[C-](C=O)C1=O", "electron_affinity_kj_per_mol": 271}
{"radical": "CC(C)(C)C1CCC(B([O])O)C1=O", "anion": "CC(C)(C)C1CCC(B([O-])O)C1=O", "electron_affinity_kj_per_mol": 329}